Isomers, computed (gas phase, 298.15 K)

C12H17N3O4 (±0.013 eV):

isomer: ΔH relative to the lowest isomer listed (eV)
- C[C@H]([C@H]1C[C@H](C(=O)O)CC[C@@H]1[N+](=O)[O-])n1cccn1: 0.060
- C[C@H]([C@H]1C[C@@H](C(=O)O)CC[C@H]1[N+](=O)[O-])n1cccn1: 0.027
- C[C@H]([C@H]1C[C@H](C(=O)O)CC[C@H]1[N+](=O)[O-])n1cccn1: 0.019
- C[C@H]([C@@H]1C[C@H](C(=O)O)CC[C@H]1[N+](=O)[O-])n1cccn1: 0.000

C7H13NOSi (±0.009 eV):

- CC(=O)N[C@H]1C[C@H]1/C=C\[SiH3]: 0.069
- CC(=O)N[C@H]1C[C@@H]1/C=C\[SiH3]: 0.041
- CC(=O)N[C@H]1C[C@@H]1/C=C/[SiH3]: 0.006
- CC(=O)N[C@H]1C[C@H]1/C=C/[SiH3]: 0.000

C8H7F3O2S (±0.01 eV):

- O[C@H](/C=C\OC(F)(F)F)c1cccs1: 0.028
- O[C@H](/C=C/OC(F)(F)F)c1cccs1: 0.000

C15H14O2 (±0.012 eV):

- C(=C(\Oc1ccccc1)C1CC1)/c1ccco1: 0.083
- C(=C(/Oc1ccccc1)C1CC1)/c1ccco1: 0.000

C7H6ClNO2S (±0.02 eV):

- CSc1cc([N+](=O)[O-])ccc1Cl: 2.552
- O=C(Cc1cccs1)O/N=C\Cl: 1.616
- O=C(OCS)c1ccncc1Cl: 0.000

C5H8ClF (±0.014 eV):

- F[C@H](Cl)C1CCC1: 0.912
- FC[C@H]1CC[C@@H]1Cl: 0.885
- FC/C=C/CCCl: 0.865
- F[C@H]1CC[C@@H]1CCl: 0.843
- F[C@H]1CCC[C@@H]1Cl: 0.023
- F[C@H]1CC[C@H](Cl)C1: 0.000

C9H10F3NS (±0.03 eV):

- CN(/C=C/C(F)(F)F)Cc1cccs1: 1.078
- CN(/C=C/c1cccs1)CC(F)(F)F: 1.028
- CN(C)c1cc(S)ccc1C(F)(F)F: 0.680
- CSCNc1cccc(C(F)(F)F)c1: 0.298
- CSc1cccc(NCC(F)(F)F)c1: 0.253
- N[C@H](S)Cc1ccc(C(F)(F)F)cc1: 0.000

C5H6N2O4 (±0.009 eV):

- N[C@H]1C(=O)NC(=O)[C@H]1C(=O)O: 0.048
- N[C@H]1C(=O)NC(=O)[C@@H]1C(=O)O: 0.000